Conformers, calculated (isolated molecules, atoms numbered as in the SMILES, hydrogens last, machine-learned potential, ±0.1 kcal/mol)

**O=C(Oc1ccccc1)[C@H]1CCCCN1**

conformer	shape	ΔE (kcal/mol)
1	O1-C2-O3-C4 0°; C2-O3-C4-C5 -79°; O1-C2-C10-C11 -139°; C2 on C10 axial	0.00
2	O1-C2-O3-C4 -1°; C2-O3-C4-C5 -67°; O1-C2-C10-C11 15°; C2 on C10 axial	0.30
3	O1-C2-O3-C4 0°; C2-O3-C4-C5 -71°; O1-C2-C10-C11 -94°; C2 on C10 equatorial	0.33
4	O1-C2-O3-C4 3°; C2-O3-C4-C5 -119°; O1-C2-C10-C11 -94°; C2 on C10 equatorial	0.40
5	O1-C2-O3-C4 2°; C2-O3-C4-C5 80°; O1-C2-C10-C11 93°; C2 on C10 equatorial	1.30

**Cc1[nH]cc(N(N)C(C)(C)C)c1C#N**

conformer	shape	ΔE (kcal/mol)
1	C4-C5-N6-N7 -117°; C5-N6-N7-H20 -84°; C5-N6-C8-C9 51°	0.00
2	C4-C5-N6-N7 -50°; C5-N6-N7-H20 36°; C5-N6-C8-C9 48°	0.65
3	C4-C5-N6-N7 37°; C5-N6-N7-H20 -97°; C5-N6-C8-C9 -173°	0.86

**O=C(N[C@H]1CC[C@H]2OCS[C@H]21)[C@H]1CCCCS1**

conformer	shape	ΔE (kcal/mol)
1	O1-C2-N3-C4 6°; C2-N3-C4-C5 94°; O1-C2-C12-C13 92°; C2 on C12 equatorial	0.00
2	O1-C2-N3-C4 3°; C2-N3-C4-C5 98°; O1-C2-C12-C13 17°; C2 on C12 equatorial	0.09
3	O1-C2-N3-C4 -9°; C2-N3-C4-C5 150°; O1-C2-C12-C13 7°; C2 on C12 equatorial	0.10
4	O1-C2-N3-C4 8°; C2-N3-C4-C5 -54°; O1-C2-C12-C13 33°; C2 on C12 axial	2.30

**O=C(N[C@H]1CC[C@H]2OCS[C@H]21)[C@@H]1CCCCS1**

conformer	shape	ΔE (kcal/mol)
1	O1-C2-N3-C4 -4°; C2-N3-C4-C5 70°; O1-C2-C12-C13 -42°; C2 on C12 axial	0.00
2	O1-C2-N3-C4 -7°; C2-N3-C4-C5 161°; O1-C2-C12-C13 -21°; C2 on C12 equatorial	1.76
3	O1-C2-N3-C4 0°; C2-N3-C4-C5 99°; O1-C2-C12-C13 -89°; C2 on C12 equatorial	1.94
4	O1-C2-N3-C4 -7°; C2-N3-C4-C5 158°; O1-C2-C12-C13 -17°; C2 on C12 equatorial	2.54
5	O1-C2-N3-C4 -14°; C2-N3-C4-C5 143°; O1-C2-C12-C13 61°; C2 on C12 axial	3.52